Isomers (computed, gas phase, 298.15 K):

C10H17NO2 (±1 kJ/mol)

| isomer | relative enthalpy (kJ/mol) |
| --- | --- |
| C=CCC/C(=N/CCC(C)=O)OC | 17 |
| C=CCC/C(=N\CCC(C)=O)OC | 0 |

C11H16N2O2S (±3 kJ/mol)

| isomer | relative enthalpy (kJ/mol) |
| --- | --- |
| CO[C@H]1CSC[C@H](COc2ccncn2)C1 | 33 |
| O=S(=O)(N[C@H]1CCCCN1)c1ccccc1 | 0 |

C5H9NO2Si (±0.8 kJ/mol)

| isomer | relative enthalpy (kJ/mol) |
| --- | --- |
| CC(=O)O/C=C\C=N\[SiH3] | 4 |
| CC(=O)O/C=C/C=N/[SiH3] | 0 |

C5H10BrClN2O2S (±2 kJ/mol)

| isomer | relative enthalpy (kJ/mol) |
| --- | --- |
| NS(=O)(=O)[C@@]1(NCBr)C[C@H](Cl)C1 | 56 |
| N[C@H]1C[C@H](Cl)SN[C@@](O)(Br)[C@@H]1O | 0 |

C8H9NOS (±2 kJ/mol)

| isomer | relative enthalpy (kJ/mol) |
| --- | --- |
| S[N@]1C[C@H]1Oc1ccccc1 | 234 |
| S/C=N/COc1ccccc1 | 125 |
| NCC(=O)c1cccc(S)c1 | 50 |
| Nc1cccc(C(=O)CS)c1 | 31 |
| Nc1ccc(CC(=O)S)cc1 | 12 |
| CNC(=O)c1cccc(S)c1 | 0 |

C5H10O2 (±0.7 kJ/mol)

| isomer | relative enthalpy (kJ/mol) |
| --- | --- |
| C[C@H](O)C[C@@H]1CO1 | 1 |
| C[C@H](O)C[C@H]1CO1 | 0 |

C13H15NO2 (±1.1 kJ/mol)

| isomer | relative enthalpy (kJ/mol) |
| --- | --- |
| C=C[C@H](OC/C=C\[C@H]1CO1)c1ccncc1 | 10 |
| C=C[C@H](OC/C=C\[C@@H]1CO1)c1ccncc1 | 6 |
| C=C[C@H](OC/C=C/[C@@H]1CO1)c1ccncc1 | 0 |
| C=C[C@H](OC/C=C/[C@H]1CO1)c1ccncc1 | 0 |

C7H12N2O3 (±0.9 kJ/mol)

| isomer | relative enthalpy (kJ/mol) |
| --- | --- |
| CC(=O)NCC(=O)/C=C(/O)CN | 15 |
| CC(=O)NCC(=O)/C=C(\O)CN | 0 |